Geometry, calculated (isolated molecules, Å, at the energy minimum):

C#Cc1ccc2c(Br)c[nH]c2c1, C10H6BrN:

18
C#Cc1ccc2c(Br)c[nH]c2c1 C10H6BrN
C -0.6510 1.1152 1.0894
H -1.5413 -0.3076 2.4146
C 1.2681 1.9239 -1.9044
Br 0.3546 4.1806 -0.3504
C 0.2043 -1.1670 -0.3758
C 0.5142 0.1226 -0.7980
C -1.1832 -3.7024 1.6695
C -0.5411 -1.2993 0.7904
C 0.5927 2.3891 -0.8129
C -0.9632 -0.1586 1.5146
C -0.8882 -2.6034 1.2653
C 0.0977 1.2665 -0.0839
H 1.7750 2.4655 -2.6825
N 1.2221 0.5483 -1.8954
H 1.6347 -0.0459 -2.5884
H -0.9764 1.9826 1.6461
H -1.4419 -4.6681 2.0257
H 0.5229 -2.0421 -0.9240

Rotational constants (GHz): 2.042, 0.332, 0.285

OCc1c[nH]c2cc(C(F)(F)F)ccc12, C10H8F3NO:

23
OCc1c[nH]c2cc(C(F)(F)F)ccc12 C10H8F3NO
F -2.2178 1.4792 3.4246
C 1.7147 -2.2203 -1.5915
C 1.7575 0.3220 -1.8585
F -3.7422 1.2551 1.9286
H -0.7601 2.7842 0.3397
H 2.8677 -2.3246 -0.0323
N 1.1033 1.4113 -1.3335
C 0.2733 -0.4269 -0.3489
H -0.4990 -2.2081 0.5998
H 1.2739 2.3663 -1.5830
C 1.2798 -0.8284 -1.2913
O 2.2196 -2.8985 -0.4461
C 0.1896 0.9789 -0.4032
C -1.5112 0.9826 1.2376
C -1.4472 -0.4222 1.3144
C -0.5603 -1.1314 0.5311
F -2.4941 3.0107 1.9360
C -2.4883 1.6869 2.1271
H 2.4547 -2.2080 -2.3968
H 0.8719 -2.8237 -1.9267
H -2.1013 -0.9404 2.0009
C -0.6996 1.7070 0.3853
H 2.5151 0.4483 -2.6132

Rotational constants (GHz): 1.429, 0.313, 0.273

C#CC[SiH2]Cc1ccc(OC)cc1, C11H14OSi:

27
C#CC[SiH2]Cc1ccc(OC)cc1 C11H14OSi
H -0.8068 1.7315 -2.5630
C 0.4820 -0.5964 -0.5128
C 0.1423 -1.7491 0.1968
C -0.6600 -4.0352 1.5799
H 0.3460 4.2089 -1.2322
C 1.0738 2.5902 0.8679
H 0.6936 1.7196 1.4064
H -1.1999 -4.8363 2.0731
H -1.4537 3.1740 -0.0076
C -2.1851 -1.2215 -0.1198
C 3.5074 2.1082 -0.0939
H 4.4778 1.9210 -0.4806
H 0.8847 1.4312 -2.1901
Si -0.0972 2.9694 -0.5604
H 1.0832 3.4298 1.5648
C 2.4176 2.3254 0.3767
C -1.1977 -2.0631 0.3946
H -3.2219 -1.4815 0.0389
O -1.6434 -3.1584 1.0690
H -2.6082 0.5609 -1.2120
C -0.4878 0.2523 -1.0345
H 1.5286 -0.3576 -0.6542
H -0.0173 -3.5310 2.3037
C -1.8301 -0.0820 -0.8200
H 0.9277 -2.3817 0.5806
H -0.0458 -4.4492 0.7781
C -0.1098 1.5208 -1.7496

Rotational constants (GHz): 1.264, 0.376, 0.321

NC(=O)/C=C\C=C/[N+](=O)[O-], C5H6N2O3:

16
NC(=O)/C=C\C=C/[N+](=O)[O-] C5H6N2O3
C -1.3882 -0.7870 1.7751
H -1.8579 -1.7305 1.9942
H -0.0730 1.5106 0.8901
C 0.7626 0.7497 -0.8610
O -1.1860 1.2990 2.7762
N 1.8596 0.0587 -2.8599
H 2.2933 0.9605 -2.8783
O 0.5607 -1.4513 -1.8070
H 2.1167 -0.6262 -3.5465
C -0.6436 -0.5763 0.6816
C 1.0298 -0.3268 -1.8546
H -0.5342 -1.4268 0.0238
H 1.2140 1.7119 -1.0688
C 0.0260 0.6417 0.2603
N -1.6981 0.1869 2.8067
O -2.4818 -0.1941 3.6681

Rotational constants (GHz): 4.899, 0.526, 0.475

NC(=O)/C=C\C=C\[N+](=O)[O-], C5H6N2O3:

16
NC(=O)/C=C\C=C\[N+](=O)[O-] C5H6N2O3
C -0.0322 -1.0056 0.1099
C 1.9320 0.3492 -0.6937
C -0.9547 0.0962 0.3099
C 1.2346 -0.9144 -0.3290
O -2.7951 2.0790 0.7311
H -2.6063 -1.1101 1.0029
H -0.4105 -1.9950 0.3394
H -0.6365 1.1049 0.0950
H 1.8031 -1.8306 -0.4284
N -3.1362 0.9318 0.9693
H 3.6403 -0.7409 -1.1407
C -2.1879 -0.1475 0.7579
O -4.2401 0.5919 1.3836
H 3.7506 0.9727 -1.3602
N 3.2128 0.1633 -1.1108
O 1.4260 1.4551 -0.6363

Rotational constants (GHz): 4.177, 0.531, 0.471

Nc1cc(O)cc(CO)c1C=O, C8H9NO3:

21
Nc1cc(O)cc(CO)c1C=O C8H9NO3
H 2.5110 0.8543 1.6109
C 0.8177 0.2599 0.4688
C -1.0910 -0.3360 -0.9299
H 2.9139 -0.2082 0.2684
C -1.7231 0.8534 -0.5237
H -2.7099 1.0886 -0.9054
H 1.5103 -1.0855 2.5332
O 0.4461 -2.6880 -1.6259
C 2.1808 -0.0235 1.0517
C -1.0939 1.7084 0.3534
C 0.8908 -1.8545 -0.8435
H -1.2359 -1.9999 -2.0884
C 0.1994 -0.6420 -0.4302
H -2.5293 2.9582 0.3705
O -1.6647 2.8646 0.7775
C 0.1809 1.4185 0.8584
N -1.7254 -1.1729 -1.7831
H -2.6084 -0.9129 -2.1750
H 1.8835 -2.0139 -0.4060
O 2.2019 -1.1819 1.8749
H 0.6452 2.1132 1.5434

Rotational constants (GHz): 1.160, 0.864, 0.512